**Enthalpies of isomers of C15H24O4S, computed (gas phase, 298.15 K, machine-learned potential, ±0.013 eV)**

isomer: enthalpy above the lowest of these (eV)
C[C@@H]1C[C@@H]1O[C@@H]1CCC[C@@H](OC2(C=O)CCCC2)OS1: 0.100
C[C@@H]1C[C@@H]1O[C@H]1CCC[C@H](OC2(C=O)CCCC2)OS1: 0.025
C[C@@H]1C[C@H]1O[C@@H]1CCC[C@@H](OC2(C=O)CCCC2)OS1: 0.024
C[C@@H]1C[C@H]1O[C@H]1CCC[C@@H](OC2(C=O)CCCC2)OS1: 0.000